Proton affinity by substituent (calculated, isolated molecules, 298.15 K, ±0.6 kcal/mol)

substituent,molecule,product,proton affinity (kcal/mol)
nitro,O=C(NCCc1ccccc1)OC[N+](=O)[O-],O=C(NCCc1ccccc1)[OH+]C[N+](=O)[O-],177.1
cyano,N#CCOC(=O)NCCc1ccccc1,N#CC[OH+]C(=O)NCCc1ccccc1,182.4
fluoro,O=C(NCCc1ccccc1)OCF,O=C(NCCc1ccccc1)[OH+]CF,185.7
mercapto,O=C(NCCc1ccccc1)OCS,O=C(NCCc1ccccc1)[OH+]CS,189.9
cyclopropyl,O=C(NCCc1ccccc1)OCC1CC1,O=C(NCCc1ccccc1)[OH+]CC1CC1,190.1
tert-butyl,CC(C)(C)COC(=O)NCCc1ccccc1,CC(C)(C)C[OH+]C(=O)NCCc1ccccc1,192.7
methyl,CCOC(=O)NCCc1ccccc1,CC[OH+]C(=O)NCCc1ccccc1,195.1
isopropyl,CC(C)COC(=O)NCCc1ccccc1,CC(C)C[OH+]C(=O)NCCc1ccccc1,196.9